Computed positions (Å), relaxed molecules. Atoms in the order of the SMILES, hydrogens last

C1: at (4.336, 1.077, 1.581)
C2: at (3.471, 0.407, 1.077)
C3: at (2.416, -0.397, 0.469)
C4: at (1.077, 0.290, 0.368)
C5: at (0.847, 1.592, 0.779)
C6: at (-0.449, 2.070, 0.618)
N7: at (-1.430, 1.340, 0.104)
C8: at (-1.109, 0.090, -0.266)
C9: at (-2.173, -0.764, -0.845)
C10: at (-3.414, -0.285, -0.991)
C11: at (-1.791, -2.155, -1.246)
N12: at (0.103, -0.462, -0.156)
H13: at (5.107, 1.657, 2.025)
H14: at (2.714, -0.704, -0.534)
H15: at (2.275, -1.317, 1.037)
H16: at (1.632, 2.197, 1.203)
H17: at (-0.707, 3.078, 0.917)
H18: at (-4.193, -0.903, -1.411)
H19: at (-3.656, 0.723, -0.690)
H20: at (-2.654, -2.678, -1.654)
H21: at (-1.407, -2.713, -0.393)
H22: at (-0.996, -2.142, -1.990)

Bonds of each atom but hydrogen, with their lengths:
C1: C2 1.205, H13 1.062
C2: C1 1.205, C3 1.459
C3: C2 1.459, C4 1.508, H14 1.090, H15 1.090
C4: C3 1.508, C5 1.385, N12 1.337
C5: C4 1.385, C6 1.391, H16 1.078
C6: C5 1.391, N7 1.326, H17 1.083
N7: C6 1.326, C8 1.343
C8: N7 1.343, C9 1.482, N12 1.336
C9: C8 1.482, C10 1.338, C11 1.497
C10: C9 1.338, H18 1.079, H19 1.079
C11: C9 1.497, H20 1.088, H21 1.089, H22 1.089
N12: C4 1.337, C8 1.336

Double bond: C9=C10
Triple bond: C1#C2
Aromatic bonds: C4:C5, C4:N12, C5:C6, C6:N7, N7:C8, C8:N12

SMILES: C#CCc1ccnc(C(=C)C)n1

---

O1: at (-2.121, -0.103, 0.621)
C2: at (-1.400, -0.687, 1.381)
O3: at (-1.737, -1.057, 2.609)
C4: at (0.022, -1.102, 0.985)
O5: at (0.681, -1.762, 1.751)
C6: at (0.483, -0.645, -0.370)
C7: at (0.573, 0.864, -0.389)
O8: at (0.627, 1.545, 0.596)
C9: at (0.633, 1.501, -1.791)
F10: at (0.791, 2.806, -1.731)
F11: at (1.657, 0.972, -2.470)
F12: at (-0.486, 1.229, -2.462)
H13: at (-0.973, -1.522, 2.986)
H14: at (-0.217, -0.977, -1.138)
H15: at (1.467, -1.063, -0.579)

Bonds of each atom but hydrogen, with their lengths:
O1: C2 1.199
C2: O1 1.199, O3 1.326, C4 1.533
O3: C2 1.326, H13 0.971
C4: C2 1.533, O5 1.207, C6 1.502
O5: C4 1.207
C6: C4 1.502, C7 1.512, H14 1.091, H15 1.089
C7: C6 1.512, O8 1.199, C9 1.541
O8: C7 1.199
C9: C7 1.541, F10 1.316, F11 1.338, F12 1.333
F10: C9 1.316
F11: C9 1.338
F12: C9 1.333

Double bonds: O1=C2, C4=O5, C7=O8

SMILES: O=C(O)C(=O)CC(=O)C(F)(F)F

---

C1: at (1.097, -1.730, -1.727)
C2: at (1.301, -0.261, -1.989)
O3: at (2.386, 0.265, -1.849)
C4: at (0.087, 0.552, -2.385)
C5: at (-0.934, 0.615, -1.261)
C6: at (-2.032, 1.698, -1.300)
C7: at (-1.881, 1.838, 0.230)
C8: at (-0.477, 1.200, 0.105)
C9: at (0.061, 0.260, 1.139)
C10: at (-0.764, -0.662, 1.787)
C11: at (-0.246, -1.585, 2.689)
C12: at (1.115, -1.576, 2.934)
F13: at (1.623, -2.468, 3.802)
C14: at (1.968, -0.683, 2.313)
C15: at (1.429, 0.234, 1.418)
H16: at (2.060, -2.218, -1.609)
H17: at (0.522, -1.852, -0.806)
H18: at (0.532, -2.194, -2.534)
H19: at (-0.370, 0.111, -3.277)
H20: at (0.432, 1.557, -2.630)
H21: at (-1.390, -0.364, -1.089)
H22: at (-1.672, 2.590, -1.815)
H23: at (-3.006, 1.424, -1.699)
H24: at (-2.574, 1.182, 0.755)
H25: at (-1.937, 2.833, 0.663)
H26: at (0.258, 1.985, -0.090)
H27: at (-1.827, -0.668, 1.591)
H28: at (-0.877, -2.298, 3.198)
H29: at (3.026, -0.713, 2.528)
H30: at (2.087, 0.927, 0.912)

Bonds of each atom but hydrogen, with their lengths:
C1: C2 1.506, H16 1.086, H17 1.093, H18 1.089
C2: C1 1.506, O3 1.214, C4 1.514
O3: C2 1.214
C4: C2 1.514, C5 1.520, H19 1.095, H20 1.090
C5: C4 1.520, C6 1.543, C8 1.555, H21 1.094
C6: C5 1.543, C7 1.544, H22 1.091, H23 1.088
C7: C6 1.544, C8 1.547, H24 1.089, H25 1.087
C8: C5 1.555, C7 1.547, C9 1.497, H26 1.093
C9: C8 1.497, C10 1.397, C15 1.396
C10: C9 1.397, C11 1.391, H27 1.081
C11: C10 1.391, C12 1.383, H28 1.080
C12: C11 1.383, F13 1.344, C14 1.382
F13: C12 1.344
C14: C12 1.382, C15 1.390, H29 1.080
C15: C9 1.396, C14 1.390, H30 1.081

Double bond: C2=O3
Aromatic bonds: C9:C10, C9:C15, C10:C11, C11:C12, C12:C14, C14:C15

SMILES: CC(=O)C[C@@H]1CC[C@H]1c1ccc(F)cc1

---

C1: at (-0.554, -2.842, -2.426)
C2: at (-0.213, -1.854, -1.348)
C3: at (0.894, -1.011, -1.480)
C4: at (1.234, -0.112, -0.481)
C5: at (0.473, -0.032, 0.686)
C6: at (0.772, 0.989, 1.744)
Cl7: at (2.476, 0.843, 2.312)
C8: at (0.547, 2.422, 1.275)
C9: at (-0.883, 2.660, 0.856)
F10: at (-1.732, 2.420, 1.933)
C11: at (-0.628, -0.869, 0.826)
C12: at (-0.967, -1.768, -0.182)
H13: at (0.031, -3.756, -2.315)
H14: at (-0.341, -2.434, -3.411)
H15: at (-1.607, -3.115, -2.389)
H16: at (1.495, -1.064, -2.379)
H17: at (2.104, 0.522, -0.598)
H18: at (0.162, 0.794, 2.621)
H19: at (0.817, 3.110, 2.075)
H20: at (1.197, 2.629, 0.422)
H21: at (-1.184, 1.991, 0.051)
H22: at (-1.030, 3.694, 0.545)
H23: at (-1.231, -0.811, 1.722)
H24: at (-1.830, -2.409, -0.057)

Bonds of each atom but hydrogen, with their lengths:
C1: C2 1.502, H13 1.091, H14 1.087, H15 1.088
C2: C1 1.502, C3 1.398, C12 1.391
C3: C2 1.398, C4 1.386, H16 1.083
C4: C3 1.386, C5 1.395, H17 1.083
C5: C4 1.395, C6 1.500, C11 1.390
C6: C5 1.500, Cl7 1.802, C8 1.524, H18 1.086
Cl7: C6 1.802
C8: C6 1.524, C9 1.509, H19 1.089, H20 1.092
C9: C8 1.509, F10 1.392, H21 1.089, H22 1.090
F10: C9 1.392
C11: C5 1.390, C12 1.393, H23 1.082
C12: C2 1.391, C11 1.393, H24 1.082

Aromatic bonds: C2:C3, C2:C12, C3:C4, C4:C5, C5:C11, C11:C12

SMILES: Cc1ccc([C@@H](Cl)CCF)cc1

---

C1: at (0.245, -3.917, 1.491)
C2: at (0.449, -2.876, 0.921)
C3: at (0.640, -1.612, 0.216)
C4: at (-0.690, -1.094, -0.308)
O5: at (-0.491, 0.096, -1.090)
C6: at (-0.362, 1.209, -0.383)
O7: at (-0.410, 1.316, 0.810)
O8: at (-0.180, 2.222, -1.255)
C9: at (0.076, 3.464, -0.663)
F10: at (1.401, 3.551, -0.355)
H11: at (0.081, -4.835, 2.000)
H12: at (1.327, -1.753, -0.620)
H13: at (1.075, -0.875, 0.890)
H14: at (-1.373, -0.884, 0.510)
H15: at (-1.140, -1.803, -0.996)
H16: at (-0.154, 4.208, -1.418)
H17: at (-0.496, 3.583, 0.250)

Bonds of each atom but hydrogen, with their lengths:
C1: C2 1.204, H11 1.062
C2: C1 1.204, C3 1.460
C3: C2 1.460, C4 1.520, H12 1.091, H13 1.089
C4: C3 1.520, O5 1.438, H14 1.086, H15 1.086
O5: C4 1.438, C6 1.325
C6: O5 1.325, O7 1.199, O8 1.349
O7: C6 1.199
O8: C6 1.349, C9 1.399
C9: O8 1.399, F10 1.363, H16 1.085, H17 1.084
F10: C9 1.363

Double bond: C6=O7
Triple bond: C1#C2

SMILES: C#CCCOC(=O)OCF

---

O1: at (1.468, -0.216, 2.078)
S2: at (1.293, 0.866, 1.187)
O3: at (2.345, 1.720, 0.789)
O4: at (0.136, 1.742, 1.814)
O5: at (0.636, 0.357, -0.143)
C6: at (-0.422, -0.634, -0.006)
Si7: at (-0.980, -1.099, -1.745)
H8: at (0.183, 2.624, 1.423)
H9: at (-1.236, -0.202, 0.577)
H10: at (-0.028, -1.491, 0.540)
H11: at (-1.486, 0.100, -2.433)
H12: at (0.151, -1.676, -2.486)
H13: at (-2.059, -2.093, -1.597)

Bonds of each atom but hydrogen, with their lengths:
O1: S2 1.413
S2: O1 1.413, O3 1.412, O4 1.581, O5 1.568
O3: S2 1.412
O4: S2 1.581, H8 0.966
O5: S2 1.568, C6 1.456
C6: O5 1.456, Si7 1.885, H9 1.090, H10 1.090
Si7: C6 1.885, H11 1.472, H12 1.470, H13 1.475

Double bonds: O1=S2, S2=O3

SMILES: O=S(=O)(O)OC[SiH3]

---

C1: at (1.420, 1.381, 3.001)
C2: at (1.449, 1.112, 1.518)
O3: at (2.380, 0.546, 0.989)
C4: at (0.249, 1.586, 0.727)
C5: at (0.294, 1.201, -0.733)
C6: at (-0.846, 1.665, -1.660)
C7: at (-0.692, 0.341, -2.435)
C8: at (0.020, -0.261, -1.192)
P9: at (-1.182, -1.214, -0.168)
C10: at (-1.286, -2.704, -1.238)
C11: at (-0.074, -1.907, 1.127)
H12: at (1.302, 2.448, 3.185)
H13: at (2.337, 1.024, 3.461)
H14: at (0.561, 0.882, 3.451)
H15: at (0.203, 2.676, 0.827)
H16: at (-0.660, 1.213, 1.207)
H17: at (1.256, 1.502, -1.152)
H18: at (-1.796, 1.692, -1.125)
H19: at (-0.710, 2.598, -2.203)
H20: at (-0.001, 0.440, -3.271)
H21: at (-1.602, -0.145, -2.784)
H22: at (0.908, -0.869, -1.378)
H23: at (-1.867, -3.472, -0.729)
H24: at (-1.795, -2.461, -2.169)
H25: at (-0.297, -3.102, -1.468)
H26: at (0.874, -2.251, 0.709)
H27: at (0.133, -1.171, 1.901)
H28: at (-0.582, -2.748, 1.600)

Bonds of each atom but hydrogen, with their lengths:
C1: C2 1.507, H12 1.089, H13 1.086, H14 1.091
C2: C1 1.507, O3 1.211, C4 1.513
O3: C2 1.211
C4: C2 1.513, C5 1.511, H15 1.096, H16 1.094
C5: C4 1.511, C6 1.541, C8 1.557, H17 1.092
C6: C5 1.541, C7 1.542, H18 1.091, H19 1.088
C7: C6 1.542, C8 1.554, H20 1.089, H21 1.089
C8: C5 1.557, C7 1.554, P9 1.844, H22 1.092
P9: C8 1.844, C10 1.837, C11 1.840
C10: P9 1.837, H23 1.089, H24 1.089, H25 1.091
C11: P9 1.840, H26 1.092, H27 1.088, H28 1.090

Double bond: C2=O3

SMILES: CC(=O)C[C@@H]1CC[C@@H]1P(C)C

---

N1: at (-6.033, -2.097, 0.530)
C2: at (-4.938, -1.806, 0.288)
C3: at (-3.584, -1.443, -0.014)
C4: at (-2.856, -0.650, 0.878)
C5: at (-1.549, -0.301, 0.585)
C6: at (-0.942, -0.736, -0.598)
C7: at (0.483, -0.366, -0.902)
C8: at (1.496, -0.930, 0.105)
C9: at (2.715, -0.036, -0.086)
C10: at (2.105, 1.378, -0.201)
C11: at (1.909, 1.937, 1.195)
N12: at (2.937, 2.689, 1.667)
O13: at (0.926, 1.694, 1.875)
C14: at (0.755, 1.161, -0.912)
C15: at (-1.679, -1.525, -1.478)
C16: at (-2.992, -1.881, -1.197)
H17: at (-3.323, -0.313, 1.794)
H18: at (-0.989, 0.320, 1.274)
H19: at (0.731, -0.767, -1.888)
H20: at (1.704, -1.986, -0.064)
H21: at (1.108, -0.814, 1.118)
H22: at (3.218, -0.283, -1.022)
H23: at (3.446, -0.117, 0.718)
H24: at (2.761, 2.043, -0.763)
H25: at (2.882, 3.042, 2.604)
H26: at (3.731, 2.914, 1.101)
H27: at (-0.033, 1.696, -0.388)
H28: at (0.791, 1.535, -1.934)
H29: at (-1.222, -1.866, -2.398)
H30: at (-3.558, -2.494, -1.884)

Bonds of each atom but hydrogen, with their lengths:
N1: C2 1.159
C2: N1 1.159, C3 1.434
C3: C2 1.434, C4 1.398, C16 1.393
C4: C3 1.398, C5 1.384, H17 1.082
C5: C4 1.384, C6 1.399, H18 1.083
C6: C5 1.399, C7 1.503, C15 1.393
C7: C6 1.503, C8 1.536, C14 1.551, H19 1.093
C8: C7 1.536, C9 1.524, H20 1.089, H21 1.091
C9: C8 1.524, C10 1.544, H22 1.091, H23 1.090
C10: C9 1.544, C11 1.516, C14 1.541, H24 1.090
C11: C10 1.516, N12 1.358, O13 1.220
N12: C11 1.358, H25 1.003, H26 1.001
O13: C11 1.220
C14: C7 1.551, C10 1.541, H27 1.087, H28 1.089
C15: C6 1.393, C16 1.389, H29 1.082
C16: C3 1.393, C15 1.389, H30 1.081

Double bond: C11=O13
Triple bond: N1#C2
Aromatic bonds: C3:C4, C3:C16, C4:C5, C5:C6, C6:C15, C15:C16

SMILES: N#Cc1ccc([C@@H]2CC[C@H](C(N)=O)C2)cc1